**Conformers, computed (isolated molecules, atoms numbered as in the SMILES, hydrogens last, machine-learned potential, ±0.004 eV)**

C=C(C)CC[S@@](C)=O

{"conformer": "1", "shape": "C1-C2-C4-C5 1°; C2-C4-C5-S6 178°; C4-C5-S6-C7 -174°", "relative_energy_ev": 0.000}
{"conformer": "2", "shape": "C1-C2-C4-C5 108°; C2-C4-C5-S6 -65°; C4-C5-S6-C7 -169°", "relative_energy_ev": 0.006}
{"conformer": "3", "shape": "C1-C2-C4-C5 110°; C2-C4-C5-S6 178°; C4-C5-S6-C7 -176°", "relative_energy_ev": 0.008}
{"conformer": "4", "shape": "C1-C2-C4-C5 -4°; C2-C4-C5-S6 -73°; C4-C5-S6-C7 -170°", "relative_energy_ev": 0.026}
{"conformer": "5", "shape": "C1-C2-C4-C5 -6°; C2-C4-C5-S6 -169°; C4-C5-S6-C7 -68°", "relative_energy_ev": 0.032}

CC(=O)NCC[S@@](C)=O

{"conformer": "1", "shape": "C1-C2-N4-C5 -177°; C2-N4-C5-C6 113°; N4-C5-C6-S7 72°; C5-C6-S7-C8 -167°; hydrogen bond N4-H···O9 2.11 Å", "relative_energy_ev": 0.000}
{"conformer": "2", "shape": "C1-C2-N4-C5 -169°; C2-N4-C5-C6 87°; N4-C5-C6-S7 74°; C5-C6-S7-C8 -164°; hydrogen bond N4-H···O9 2.17 Å", "relative_energy_ev": 0.006}
{"conformer": "3", "shape": "C1-C2-N4-C5 174°; C2-N4-C5-C6 -96°; N4-C5-C6-S7 -71°; C5-C6-S7-C8 -77°; hydrogen bond N4-H···O9 2.12 Å", "relative_energy_ev": 0.014}
{"conformer": "4", "shape": "C1-C2-N4-C5 176°; C2-N4-C5-C6 -71°; N4-C5-C6-S7 -55°; C5-C6-S7-C8 -160°", "relative_energy_ev": 0.027}

COc1ccc(CC[S@@](C)=O)cc1

{"conformer": "1", "shape": "C1-O2-C3-C4 -1°; C5-C6-C7-C8 97°; C6-C7-C8-S9 -62°; C7-C8-S9-C10 -169°", "relative_energy_ev": 0.000}
{"conformer": "2", "shape": "C1-O2-C3-C4 0°; C5-C6-C7-C8 -91°; C6-C7-C8-S9 178°; C7-C8-S9-C10 -174°", "relative_energy_ev": 0.025}
{"conformer": "3", "shape": "C1-O2-C3-C4 -179°; C5-C6-C7-C8 -79°; C6-C7-C8-S9 177°; C7-C8-S9-C10 -174°", "relative_energy_ev": 0.028}
{"conformer": "4", "shape": "C1-O2-C3-C4 178°; C5-C6-C7-C8 71°; C6-C7-C8-S9 74°; C7-C8-S9-C10 -86°", "relative_energy_ev": 0.034}
{"conformer": "5", "shape": "C1-O2-C3-C4 -1°; C5-C6-C7-C8 84°; C6-C7-C8-S9 -164°; C7-C8-S9-C10 -63°", "relative_energy_ev": 0.050}

C[S@@](=O)CCC(F)F

{"conformer": "1", "shape": "C1-S2-C4-C5 -172°; S2-C4-C5-C6 80°; C4-C5-C6-F7 178°", "relative_energy_ev": 0.000}
{"conformer": "2", "shape": "C1-S2-C4-C5 -173°; S2-C4-C5-C6 -179°; C4-C5-C6-F7 -58°", "relative_energy_ev": 0.000}
{"conformer": "3", "shape": "C1-S2-C4-C5 -76°; S2-C4-C5-C6 -82°; C4-C5-C6-F7 -176°", "relative_energy_ev": 0.025}
{"conformer": "4", "shape": "C1-S2-C4-C5 -67°; S2-C4-C5-C6 -161°; C4-C5-C6-F7 -61°", "relative_energy_ev": 0.028}
{"conformer": "5", "shape": "C1-S2-C4-C5 -169°; S2-C4-C5-C6 -86°; C4-C5-C6-F7 -61°", "relative_energy_ev": 0.053}

C[S@@](=O)CCOC(F)(F)F

{"conformer": "1", "shape": "C1-S2-C4-C5 -172°; S2-C4-C5-O6 -70°; C4-C5-O6-C7 175°; C5-O6-C7-F8 179°", "relative_energy_ev": 0.000}
{"conformer": "2", "shape": "C1-S2-C4-C5 -68°; S2-C4-C5-O6 87°; C4-C5-O6-C7 -179°; C5-O6-C7-F8 -60°", "relative_energy_ev": 0.005}
{"conformer": "3", "shape": "C1-S2-C4-C5 -70°; S2-C4-C5-O6 83°; C4-C5-O6-C7 99°; C5-O6-C7-F8 -56°", "relative_energy_ev": 0.021}
{"conformer": "4", "shape": "C1-S2-C4-C5 -173°; S2-C4-C5-O6 -179°; C4-C5-O6-C7 -177°; C5-O6-C7-F8 -180°", "relative_energy_ev": 0.028}
{"conformer": "5", "shape": "C1-S2-C4-C5 -171°; S2-C4-C5-O6 -174°; C4-C5-O6-C7 -100°; C5-O6-C7-F8 -63°", "relative_energy_ev": 0.053}

C[S@@](=O)CC[N+](=O)[O-]

{"conformer": "1", "shape": "C1-S2-C4-C5 -65°; S2-C4-C5-N6 90°; C4-C5-N6-O7 -154°", "relative_energy_ev": 0.000}
{"conformer": "2", "shape": "C1-S2-C4-C5 -173°; S2-C4-C5-N6 -74°; C4-C5-N6-O7 166°", "relative_energy_ev": 0.016}
{"conformer": "3", "shape": "C1-S2-C4-C5 -171°; S2-C4-C5-N6 -178°; C4-C5-N6-O7 -89°", "relative_energy_ev": 0.043}
{"conformer": "4", "shape": "C1-S2-C4-C5 -69°; S2-C4-C5-N6 -163°; C4-C5-N6-O7 46°", "relative_energy_ev": 0.051}
{"conformer": "5", "shape": "C1-S2-C4-C5 -160°; S2-C4-C5-N6 82°; C4-C5-N6-O7 34°", "relative_energy_ev": 0.104}